Computed bond lengths and angles (gas phase, atoms numbered as in the SMILES, hydrogens last):

CC[C@H]1C=CCC[C@@H]1c1ccc(Cl)cc1:

bond: length (Å)
C1-C2: 1.524
C2-C3: 1.533
C3-C4: 1.506
C4=C5: 1.334
C5-C6: 1.501
C6-C7: 1.524
C7-C8: 1.531
C8-C9: 1.507
C9:C10: 1.393
C10:C11: 1.391
C11:C12: 1.386
C12-Cl13: 1.733
C12:C14: 1.389
C14:C15: 1.389
C8-C3: 1.536
C15:C9: 1.397

angle: value (degrees)
C1-C2-C3: 114.4
C2-C3-C4: 111.1
C2-C3-C8: 113.2
C4-C3-C8: 110.4
C3-C4-C5: 124.2
C4-C5-C6: 123.1
C5-C6-C7: 111.6
C6-C7-C8: 110.6
C7-C8-C9: 112.3
C7-C8-C3: 109.5
C9-C8-C3: 112.0
C8-C9-C10: 120.8
C8-C9-C15: 121.1
C10-C9-C15: 118.1

CC[C@H]1C=CCC[C@H]1c1ccc(F)cc1:

bond: length (Å)
C1-C2: 1.523
C2-C3: 1.534
C3-C4: 1.505
C4=C5: 1.335
C5-C6: 1.500
C6-C7: 1.524
C7-C8: 1.527
C8-C9: 1.510
C9:C10: 1.397
C10:C11: 1.389
C11:C12: 1.383
C12-F13: 1.345
C12:C14: 1.381
C14:C15: 1.393
C8-C3: 1.545
C15:C9: 1.394

angle: value (degrees)
C1-C2-C3: 113.1
C2-C3-C4: 111.8
C2-C3-C8: 113.5
C4-C3-C8: 109.5
C3-C4-C5: 123.8
C4-C5-C6: 123.6
C5-C6-C7: 111.9
C6-C7-C8: 109.9
C7-C8-C9: 114.6
C7-C8-C3: 110.1
C9-C8-C3: 112.0
C8-C9-C10: 119.0
C8-C9-C15: 122.8
C10-C9-C15: 118.1

CC[C@H]1C=CCC[C@H]1c1ccccc1:

bond: length (Å)
C1-C2: 1.523
C2-C3: 1.534
C3-C4: 1.505
C4=C5: 1.335
C5-C6: 1.500
C6-C7: 1.524
C7-C8: 1.527
C8-C9: 1.509
C9:C10: 1.397
C10:C11: 1.389
C11:C12: 1.391
C12:C13: 1.389
C13:C14: 1.392
C8-C3: 1.545
C14:C9: 1.394

angle: value (degrees)
C1-C2-C3: 113.0
C2-C3-C4: 111.7
C2-C3-C8: 113.6
C4-C3-C8: 109.6
C3-C4-C5: 123.9
C4-C5-C6: 123.6
C5-C6-C7: 111.8
C6-C7-C8: 109.9
C7-C8-C9: 114.8
C7-C8-C3: 110.2
C9-C8-C3: 111.8
C8-C9-C10: 119.0
C8-C9-C14: 122.8
C10-C9-C14: 118.2

CC[C@H]1C=CCC[C@H]1c1cccs1:

bond: length (Å)
C1-C2: 1.522
C2-C3: 1.529
C3-C4: 1.506
C4=C5: 1.335
C5-C6: 1.499
C6-C7: 1.523
C7-C8: 1.537
C8-C9: 1.505
C9:C10: 1.370
C10:C11: 1.423
C11:C12: 1.365
C12:S13: 1.711
C8-C3: 1.541
S13:C9: 1.723

angle: value (degrees)
C1-C2-C3: 113.4
C2-C3-C4: 111.0
C2-C3-C8: 114.3
C4-C3-C8: 111.6
C3-C4-C5: 124.4
C4-C5-C6: 122.9
C5-C6-C7: 111.5
C6-C7-C8: 112.0
C7-C8-C9: 111.2
C7-C8-C3: 109.1
C9-C8-C3: 114.4
C8-C9-C10: 131.0
C8-C9-S13: 118.8
C10-C9-S13: 110.2

CC[C@H]1CCC=C[C@H]1Br:

bond: length (Å)
C1-C2: 1.522
C2-C3: 1.524
C3-C4: 1.523
C4-C5: 1.524
C5-C6: 1.499
C6=C7: 1.336
C7-C8: 1.489
C8-Br9: 1.987
C8-C3: 1.523

angle: value (degrees)
C1-C2-C3: 113.9
C2-C3-C4: 112.3
C2-C3-C8: 114.7
C4-C3-C8: 109.8
C3-C4-C5: 111.0
C4-C5-C6: 111.8
C5-C6-C7: 123.6
C6-C7-C8: 122.7
C7-C8-Br9: 107.6
C7-C8-C3: 113.0
Br9-C8-C3: 111.7

CC[C@H]1CCC=C[C@@H]1Br:

bond: length (Å)
C1-C2: 1.523
C2-C3: 1.533
C3-C4: 1.527
C4-C5: 1.525
C5-C6: 1.499
C6=C7: 1.336
C7-C8: 1.489
C8-Br9: 1.983
C8-C3: 1.524

angle: value (degrees)
C1-C2-C3: 113.1
C2-C3-C4: 113.3
C2-C3-C8: 109.0
C4-C3-C8: 109.4
C3-C4-C5: 111.2
C4-C5-C6: 111.6
C5-C6-C7: 123.4
C6-C7-C8: 122.7
C7-C8-Br9: 108.3
C7-C8-C3: 113.8
Br9-C8-C3: 110.4